Calculated bond strengths (isolated molecules, 298.15 K, some bonds left out, ±0.02 eV):

CN(C)c1cc(F)c(C#N)c(NS(=O)(=O)c2nnsn2)c1C(N)O

bond: radicals formed; bond dissociation enthalpy (eV)
C-C: CN(C)c1cc(F)[c]c(NS(=O)(=O)c2nnsn2)c1C(N)O + [C]#N; 5.826
C-F: CN(C)c1c[c]c(C#N)c(NS(=O)(=O)c2nnsn2)c1C(N)O + fluorine atom ([F]); 5.449
C-H: CN(C)c1[c]c(F)c(C#N)c(NS(=O)(=O)c2nnsn2)c1C(N)O + hydrogen atom ([H]); 5.006
C-N: CN(C)c1cc(F)c(C#N)[c]c1C(N)O + [NH]S(=O)(=O)c1nnsn1; 4.803
O-H: CN(C)c1cc(F)c(C#N)c(NS(=O)(=O)c2nnsn2)c1C(N)[O] + hydrogen atom ([H]); 4.700
N-H: CN(C)c1cc(F)c(C#N)c(NS(=O)(=O)c2nnsn2)c1C([NH])O + hydrogen atom ([H]); 4.481
N-H: CN(C)c1cc(F)c(C#N)c([N]S(=O)(=O)c2nnsn2)c1C(N)O + hydrogen atom ([H]); 4.381
C-C: CN(C)c1[c]c(NS(=O)(=O)c2nnsn2)c(C#N)c(F)c1 + N[CH]O; 4.186
C-N: C[N]C + N#Cc1c(F)c[c]c(C(N)O)c1NS(=O)(=O)c1nnsn1; 4.185
C-H: [CH2]N(C)c1cc(F)c(C#N)c(NS(=O)(=O)c2nnsn2)c1C(N)O + hydrogen atom ([H]); 4.023
C-O: CN(C)c1cc(F)c(C#N)c(NS(=O)(=O)c2nnsn2)c1[CH]N + hydroxyl radical ([OH]); 3.711
C-S: CN(C)c1cc(F)c(C#N)c(N[S](=O)=O)c1C(N)O + [c]1nnsn1; 3.623
C-H: CN(C)c1cc(F)c(C#N)c(NS(=O)(=O)c2nnsn2)c1[C](N)O + hydrogen atom ([H]); 3.477
C-N: CN(C)c1cc(F)c(C#N)c(NS(=O)(=O)c2nnsn2)c1[CH]O + amino radical ([NH2]); 3.217
C-N: methyl radical ([CH3]) + C[N]c1cc(F)c(C#N)c(NS(=O)(=O)c2nnsn2)c1C(N)O; 3.096
N-S: CN(C)c1cc(F)c(C#N)c([NH])c1C(N)O + O=[S](=O)c1nnsn1; 2.899

C#Cc1cc(C)oc1C(=O)O

C-C: [C]#C + Cc1c[c]c(C(=O)O)o1; 6.323
C-H: [C]#Cc1cc(C)oc1C(=O)O + hydrogen atom ([H]); 5.658
C-H: C#Cc1[c]c(C)oc1C(=O)O + hydrogen atom ([H]); 5.252
C-C: C#Cc1c[c]oc1C(=O)O + methyl radical ([CH3]); 4.949
C-C: C#Cc1[c]oc(C)c1 + O=[C]O; 4.880
O-H: C#Cc1cc(C)oc1C([O])=O + hydrogen atom ([H]); 4.757
C-O: C#Cc1cc(C)oc1[C]=O + hydroxyl radical ([OH]); 4.670
C-H: C#Cc1cc([CH2])oc1C(=O)O + hydrogen atom ([H]); 3.791

trimethyl phosphite (COP(OC)OC)

C-H: [CH2]OP(OC)OC + hydrogen atom ([H]); 4.234
O-P: methoxy radical (C[O]) + CO[P]OC; 4.127
C-O: methyl radical ([CH3]) + COP([O])OC; 2.450

Cc1nc(OCC(=O)F)oc1NC(=O)c1ncnc(F)n1

C-F: Cc1nc(OCC(=O)F)oc1NC(=O)c1n[c]ncn1 + fluorine atom ([F]); 5.601
C-N: Cc1[c]oc(OCC(=O)F)n1 + [NH]C(=O)c1ncnc(F)n1; 5.322
C-F: Cc1nc(OC[C]=O)oc1NC(=O)c1ncnc(F)n1 + fluorine atom ([F]); 5.220
C-C: methyl radical ([CH3]) + O=C(F)COc1n[c]c(NC(=O)c2ncnc(F)n2)o1; 4.957
C-O: Cc1n[c]oc1NC(=O)c1ncnc(F)n1 + [O]CC(=O)F; 4.910
C-H: Cc1nc(OCC(=O)F)oc1NC(=O)c1n[c]nc(F)n1 + hydrogen atom ([H]); 4.769
C-C: Cc1nc(OCC(=O)F)oc1N[C]=O + Fc1n[c]ncn1; 4.206
C-H: Cc1nc(O[CH]C(=O)F)oc1NC(=O)c1ncnc(F)n1 + hydrogen atom ([H]); 4.141
C-C: [CH2]Oc1nc(C)c(NC(=O)c2ncnc(F)n2)o1 + O=[C]F; 4.020
C-H: [CH2]c1nc(OCC(=O)F)oc1NC(=O)c1ncnc(F)n1 + hydrogen atom ([H]); 3.900
N-H: Cc1nc(OCC(=O)F)oc1[N]C(=O)c1ncnc(F)n1 + hydrogen atom ([H]); 3.766
C-O: Cc1nc([O])oc1NC(=O)c1ncnc(F)n1 + [CH2]C(=O)F; 1.924

CC(C)c1cnc(S(C)(=O)=O)nc1

C-H: CC(C)c1[c]nc(S(C)(=O)=O)nc1 + hydrogen atom ([H]); 4.618
C-H: [CH2]S(=O)(=O)c1ncc(C(C)C)cn1 + hydrogen atom ([H]); 4.549
C-C: isopropyl radical (C[CH]C) + CS(=O)(=O)c1nc[c]cn1; 4.513
C-H: [CH2]C(C)c1cnc(S(C)(=O)=O)nc1 + hydrogen atom ([H]); 4.415
C-H: C[C](C)c1cnc(S(C)(=O)=O)nc1 + hydrogen atom ([H]); 3.752
C-C: methyl radical ([CH3]) + C[CH]c1cnc(S(C)(=O)=O)nc1; 3.338
C-S: CC(C)c1cn[c]nc1 + C[S](=O)=O; 3.221
C-S: CC(C)c1cnc([S](=O)=O)nc1 + methyl radical ([CH3]); 3.204

CC=NCc1ccc(F)cc1

C-F: CC=NCc1cc[c]cc1 + fluorine atom ([F]); 5.493
C-H: CC=NCc1c[c]c(F)cc1 + hydrogen atom ([H]); 4.980
C-H: CC=NCc1[c]cc(F)cc1 + hydrogen atom ([H]); 4.891
C-H: C[C]=NCc1ccc(F)cc1 + hydrogen atom ([H]); 4.215
C-C: [CH2]N=CC + Fc1cc[c]cc1; 3.969
C-C: methyl radical ([CH3]) + [CH]=NCc1ccc(F)cc1; 3.966
C-H: [CH2]C=NCc1ccc(F)cc1 + hydrogen atom ([H]); 3.955
C-H: CC=N[CH]c1ccc(F)cc1 + hydrogen atom ([H]); 3.359
C-N: CC=[N] + [CH2]c1ccc(F)cc1; 2.709